## Calculated conformers (gas phase, atoms numbered as in the SMILES, hydrogens last, machine-learned potential, ±0.4 kJ/mol)

### N#CC/N=C\C=C/B(O)O

conformer: shape, ΔE (kJ/mol)
1: C2-C3-N4-C5 -71°; N4-C5-C6-C7 -176°; C6-C7-B8-O9 179°; C7-B8-O9-H16 0°; C7-B8-O10-H17 -180°, 0.0
2: C2-C3-N4-C5 -180°; N4-C5-C6-C7 -180°; C6-C7-B8-O9 175°; C7-B8-O9-H16 0°; C7-B8-O10-H17 -180°, 3.1
3: C2-C3-N4-C5 -73°; N4-C5-C6-C7 -176°; C6-C7-B8-O9 180°; C7-B8-O9-H16 180°; C7-B8-O10-H17 180°, 9.1

### N#CC/N=C\C=C\B(O)O

1: C2-C3-N4-C5 60°; N4-C5-C6-C7 -176°; C6-C7-B8-O9 157°; C7-B8-O9-H16 179°; C7-B8-O10-H17 -6°, 0.0
2: C2-C3-N4-C5 71°; N4-C5-C6-C7 180°; C6-C7-B8-O9 -175°; C7-B8-O9-H16 1°; C7-B8-O10-H17 -179°, 0.6
3: C2-C3-N4-C5 172°; N4-C5-C6-C7 -179°; C6-C7-B8-O9 1°; C7-B8-O9-H16 -180°; C7-B8-O10-H17 0°, 2.1

### N#CC/N=C/C=C/C(=O)O

1: C2-C3-N4-C5 119°; N4-C5-C6-C7 180°; C6-C7-C8-O9 -1°; C7-C8-O10-H16 -180°, 0.0
2: C2-C3-N4-C5 121°; N4-C5-C6-C7 -180°; C6-C7-C8-O9 -180°; C7-C8-O10-H16 180°, 0.3
3: C2-C3-N4-C5 -178°; N4-C5-C6-C7 180°; C6-C7-C8-O9 0°; C7-C8-O10-H16 -180°, 6.6
4: C2-C3-N4-C5 -180°; N4-C5-C6-C7 -180°; C6-C7-C8-O9 180°; C7-C8-O10-H16 180°, 6.8
5: C2-C3-N4-C5 122°; N4-C5-C6-C7 3°; C6-C7-C8-O9 0°; C7-C8-O10-H16 180°, 8.0

### N#CC/N=C/C=C\C(=O)O

1: C2-C3-N4-C5 124°; N4-C5-C6-C7 -179°; C6-C7-C8-O9 3°; C7-C8-O10-H16 -180°, 0.0
2: C2-C3-N4-C5 178°; N4-C5-C6-C7 -179°; C6-C7-C8-O9 0°; C7-C8-O10-H16 180°, 5.8
3: C2-C3-N4-C5 121°; N4-C5-C6-C7 -179°; C6-C7-C8-O9 179°; C7-C8-O10-H16 -180°, 7.2
4: C2-C3-N4-C5 -119°; N4-C5-C6-C7 10°; C6-C7-C8-O9 170°; C7-C8-O10-H16 2°; hydrogen bond O10-H···N4 1.70 Å, 17.3

### N#CC/N=C\C=C/C(=O)O

1: C2-C3-N4-C5 72°; N4-C5-C6-C7 174°; C6-C7-C8-O9 -6°; C7-C8-O10-H16 180°, 0.0
2: C2-C3-N4-C5 180°; N4-C5-C6-C7 180°; C6-C7-C8-O9 0°; C7-C8-O10-H16 180°, 3.7
3: C2-C3-N4-C5 69°; N4-C5-C6-C7 -180°; C6-C7-C8-O9 -179°; C7-C8-O10-H16 180°, 5.5
4: C2-C3-N4-C5 72°; N4-C5-C6-C7 172°; C6-C7-C8-O9 -180°; C7-C8-O10-H16 -180°, 5.5

### N#CC/N=C/C=C/C(F)(F)F

1: C2-C3-N4-C5 121°; N4-C5-C6-C7 180°; C6-C7-C8-F9 0°, 0.0
2: C2-C3-N4-C5 -179°; N4-C5-C6-C7 180°; C6-C7-C8-F9 -121°, 6.6
3: C2-C3-N4-C5 121°; N4-C5-C6-C7 4°; C6-C7-C8-F9 -1°, 7.9
4: C2-C3-N4-C5 180°; N4-C5-C6-C7 0°; C6-C7-C8-F9 -120°, 14.9